# Geometry and vibrations (computed, gas phase, Å, at the energy minimum)

## O/N=C\O/N=C/c1nnc(O)cc1F, C6H5FN4O3

Vibrational wavenumbers, cm⁻¹: 35, 42, 67, 96, 157, 176, 211, 226, 265, 321, 361, 391, 447, 458, 476, 520, 546, 562, 574, 619, 696, 758, 768, 771, 872, 879, 891, 935, 976, 1007, 1020, 1168, 1176, 1198, 1227, 1261, 1317, 1323, 1360, 1397, 1479, 1490, 1621, 1652, 1666, 1738, 3160, 3237, 3248, 3765, 3849
Zero-point energy: 3.376 eV
Entropy at 298.15 K (vibrations below 60 cm^-1 counted as 60): 466.8 J/(mol K)
Rotational constants (GHz): 2.550, 0.255, 0.232

19
C6H5FN4O3
C -2.999 1.618 1.281
C 2.680 -1.725 -1.671
O -1.696 1.346 1.543
N -1.150 0.616 0.475
H 4.417 -2.362 -1.846
N -3.744 2.272 2.073
F -0.738 -0.752 -1.863
C 0.504 -0.917 -1.438
C 0.913 -0.390 -0.198
H 0.552 0.691 1.650
C 0.076 0.362 0.732
O -3.044 2.660 3.223
C 1.395 -1.605 -2.207
O 3.608 -2.387 -2.373
H -3.718 3.134 3.714
N 2.164 -0.559 0.226
H 1.129 -2.029 -3.163
H -3.398 1.251 0.349
N 3.050 -1.223 -0.505

## CCOc1oc(S)c(Cl)c1CCc1conn1, C10H11ClN2O3S

Vibrational wavenumbers, cm⁻¹: 23, 40, 50, 57, 72, 89, 100, 107, 162, 173, 190, 202, 238, 251, 294, 317, 325, 352, 395, 433, 502, 517, 603, 628, 634, 640, 654, 664, 717, 730, 816, 824, 839, 916, 931, 960, 968, 973, 1005, 1038, 1053, 1075, 1127, 1138, 1142, 1176, 1186, 1202, 1245, 1258, 1302, 1312, 1338, 1370, 1376, 1399, 1429, 1439, 1454, 1486, 1490, 1492, 1508, 1530, 1573, 1638, 1694, 2664, 3047, 3054, 3056, 3060, 3101, 3104, 3116, 3136, 3146, 3287
Zero-point energy: 5.557 eV
Entropy at 298.15 K (vibrations below 60 cm^-1 counted as 60): 563.6 J/(mol K)
Rotational constants (GHz): 0.546, 0.287, 0.232

28
C10H11ClN2O3S
C -2.028 -0.537 -2.025
H -1.080 2.806 -0.176
N 1.625 -0.308 2.058
C 0.801 3.302 0.770
H 1.158 3.921 -0.050
O -0.270 -0.160 3.112
S -3.671 -0.650 -2.550
H 1.646 2.781 1.216
H 0.472 -3.011 0.376
C 1.218 -2.224 0.483
H 2.132 -0.700 -0.740
C 0.096 -0.845 -1.284
H 0.352 3.945 1.525
H 1.721 -2.175 -1.611
O 0.429 1.498 -0.726
H 2.163 -2.698 0.748
C -0.277 0.455 -1.147
C 0.800 -1.308 1.577
C -0.365 -1.177 2.253
H -0.568 1.661 1.079
O -1.544 0.675 -1.578
N 1.046 0.368 2.941
H -1.296 -1.713 2.223
H -3.497 -0.143 -3.779
C -1.055 -1.474 -1.858
Cl -1.164 -3.129 -2.262
C -0.220 2.314 0.276
C 1.374 -1.475 -0.851

## CSCNC(=O)CCO, C5H11NO2S

Vibrational wavenumbers, cm⁻¹: 21, 56, 67, 97, 162, 180, 202, 259, 303, 333, 422, 466, 519, 599, 609, 693, 717, 766, 826, 892, 937, 977, 987, 1048, 1072, 1080, 1115, 1207, 1223, 1271, 1283, 1331, 1364, 1393, 1403, 1448, 1461, 1462, 1474, 1486, 1515, 1555, 1725, 3013, 3040, 3051, 3080, 3092, 3104, 3141, 3150, 3154, 3642, 3752
Zero-point energy: 4.540 eV
Entropy at 298.15 K (vibrations below 60 cm^-1 counted as 60): 435.6 J/(mol K)
Rotational constants (GHz): 3.190, 0.612, 0.583

20
C5H11NO2S
H 0.540 -3.486 0.917
O 1.736 -2.781 -0.544
H -0.052 1.858 -1.568
H 1.275 -1.924 1.284
C -0.433 -1.818 -0.019
C 0.386 2.536 1.170
C -1.013 1.783 -1.066
H -2.036 0.141 -0.222
H 1.263 2.648 0.538
H 1.947 -1.916 -0.915
S -1.108 2.991 0.273
H -1.806 2.048 -1.762
H -0.863 -2.398 -0.837
C 0.815 -2.523 0.491
O 1.022 -0.114 -0.887
H 0.324 1.513 1.533
N -1.163 0.416 -0.634
H -1.185 -1.751 0.771
C -0.109 -0.435 -0.543
H 0.458 3.210 2.020

## Cc1ccc(C[C@H](CC=O)C(C)C)cc1, C14H20O

Vibrational wavenumbers, cm⁻¹: 14, 24, 42, 54, 73, 75, 143, 149, 170, 224, 240, 250, 261, 293, 313, 331, 386, 389, 415, 469, 494, 528, 565, 651, 679, 701, 730, 768, 797, 830, 852, 856, 912, 919, 929, 956, 963, 978, 987, 1000, 1015, 1041, 1044, 1065, 1112, 1118, 1138, 1170, 1201, 1203, 1220, 1233, 1247, 1251, 1296, 1326, 1339, 1345, 1358, 1373, 1391, 1406, 1411, 1417, 1423, 1426, 1444, 1453, 1491, 1494, 1497, 1502, 1506, 1516, 1516, 1556, 1623, 1666, 1778, 2919, 3017, 3027, 3029, 3035, 3035, 3037, 3043, 3055, 3086, 3097, 3103, 3103, 3110, 3111, 3126, 3160, 3162, 3177, 3180
Zero-point energy: 8.346 eV
Entropy at 298.15 K (vibrations below 60 cm^-1 counted as 60): 540.3 J/(mol K)
Rotational constants (GHz): 0.944, 0.331, 0.282

35
C14H20O
C 0.146 1.042 0.686
H -0.226 2.351 -0.969
H 1.716 0.975 -0.760
H -1.277 -2.591 -2.400
C -2.163 2.212 1.819
C -0.566 2.027 0.007
C 3.258 -2.104 0.460
H 4.254 -2.517 0.216
H -3.565 3.825 2.048
C -3.409 2.811 2.410
C 0.049 -1.143 -1.491
C -1.446 1.229 2.502
C -1.703 2.605 0.565
H -0.797 -0.530 -1.167
H 2.260 -2.662 -1.286
C 1.358 0.385 0.087
H -3.353 2.840 3.497
H -1.777 0.916 3.485
O 2.916 -1.996 1.613
C 0.546 -0.587 -2.822
H -0.844 -2.970 -0.732
H 0.236 -0.103 2.497
C 1.094 -1.060 -0.367
C -0.467 -2.567 -1.672
H 3.024 -1.101 -1.380
H -0.254 -0.610 -3.562
C 2.412 -1.732 -0.727
H 2.158 0.370 0.828
H -2.236 3.373 0.019
H -4.288 2.224 2.140
C -0.311 0.653 1.946
H 0.314 -3.236 -2.036
H 0.683 -1.593 0.496
H 1.372 -1.182 -3.216
H 0.886 0.445 -2.737